Distorted molecules, calculated positions (Å) and forces (kcal/mol/Å, ±0.2). Atoms in the order of the SMILES, hydrogens last

**NCC(=O)Cc1ccc(Cl)cc1**

Energy above the relaxed shape: 32.9 kcal/mol

22
positions, forces
N 0.669 3.498 -0.011 0.0 -0.2 0.7
C 0.936 2.213 -0.614 -0.1 0.1 -0.1
C -0.266 1.486 -1.190 -0.2 -1.0 -0.2
O -1.354 2.010 -1.274 -0.2 0.4 0.1
C -0.041 0.048 -1.623 -1.4 1.5 -0.1
C -0.162 -0.860 -0.423 -2.7 14.3 -17.6
C -1.382 -0.972 0.246 -0.7 0.9 -0.7
C -1.509 -1.784 1.363 -20.7 1.1 7.4
C -0.401 -2.489 1.819 -110.5 9.9 33.8
Cl -0.552 -3.502 3.214 8.1 3.1 -7.6
C 0.653 -2.282 1.100 215.2 -144.5 98.4
C 0.934 -1.574 0.055 -19.7 76.1 -91.2
H 0.109 4.053 -0.645 -0.1 0.1 -0.2
H 0.093 3.371 0.811 0.3 0.1 -0.4
H 1.419 1.553 0.111 0.0 0.1 -0.1
H 1.654 2.331 -1.432 0.0 -0.1 0.1
H -0.793 -0.197 -2.369 -0.4 0.1 -0.7
H 0.950 -0.060 -2.067 0.1 0.0 0.1
H -2.236 -0.412 -0.111 0.3 -0.3 0.2
H -2.452 -1.874 1.880 -2.6 1.6 -1.0
H 1.672 -2.949 1.543 -64.7 41.9 -27.6
H 1.887 -1.498 -0.452 0.1 -5.4 7.0

**CO/C(Cc1ccccc1)=N\CC#N**

Energy above the relaxed shape: 42.0 kcal/mol

26
positions, forces
C -0.084 -2.328 0.043 40.4 -45.1 25.4
O 0.274 -1.619 1.286 -29.5 -21.7 -43.6
C 1.012 -0.521 1.127 -7.3 11.6 142.7
C 1.453 -0.112 -0.171 87.2 11.3 -20.4
C 0.438 0.539 -1.003 -63.0 30.3 -7.7
C -0.656 1.317 -0.512 22.1 9.2 74.1
C -1.616 2.005 -1.255 79.4 -86.1 -34.3
C -1.523 1.704 -2.600 -8.2 27.8 -56.7
C -0.456 0.993 -3.224 -28.8 14.3 31.3
C 0.472 0.398 -2.360 18.5 1.4 -58.1
N 1.279 0.140 2.288 0.2 -10.3 -112.8
C 0.668 -0.348 3.478 -27.4 -28.6 -3.6
C -0.842 -0.040 3.526 279.7 -80.3 1.2
N -1.888 0.240 3.492 -238.4 63.6 -5.8
H -0.718 -3.185 0.322 0.4 17.3 2.8
H -0.526 -1.737 -0.731 -6.1 13.2 -0.7
H 0.869 -2.812 -0.320 -22.2 14.4 1.5
H 2.254 0.630 0.099 -13.7 -10.0 -11.1
H 2.033 -0.938 -0.763 -30.3 30.0 26.1
H -0.700 1.477 0.606 2.8 -8.8 -27.3
H -2.414 2.460 -0.827 -45.9 35.4 26.3
H -2.258 2.197 -3.252 6.4 -9.8 1.3
H -0.410 0.941 -4.323 1.5 -3.6 19.2
H 1.314 -0.090 -2.848 -1.8 -5.7 6.6
H 0.931 -1.435 3.607 -21.3 19.1 2.5
H 1.120 0.183 4.274 5.4 11.0 21.3

**CCOC(=O)CB(O)O**

Energy above the relaxed shape: 7.2 kcal/mol

18
positions, forces
C 1.889 0.840 1.881 -21.5 14.0 -0.6
C 0.576 1.599 1.621 38.2 -10.6 -44.3
O 0.158 1.334 0.239 -3.5 9.4 4.8
C -0.556 0.235 0.025 11.2 -11.2 21.8
O -0.765 -0.583 0.917 -3.6 9.3 -11.3
C -1.002 0.082 -1.377 46.2 -51.5 -12.8
B -0.999 -1.503 -1.859 -4.1 72.0 16.3
O -0.965 -1.698 -3.169 1.3 -17.9 -38.2
O -1.110 -2.487 -1.007 1.3 -40.6 33.3
H 2.222 1.121 2.869 6.2 -3.8 7.2
H 2.642 1.125 1.158 2.1 3.5 -3.1
H 1.724 -0.224 1.808 -0.7 -5.7 3.8
H -0.210 1.293 2.254 -17.1 -2.3 19.6
H 0.763 2.668 1.583 -5.5 0.2 9.1
H -0.383 0.635 -2.075 -2.4 8.4 3.0
H -1.990 0.390 -1.441 -45.4 17.8 -5.1
H -1.013 -2.644 -3.363 0.5 7.0 -2.4
H -1.046 -2.175 -0.091 -3.1 2.0 -1.2

**Cc1ccc([C@@H]2C[C@@H]2c2ccc(F)cc2)cc1**

Energy above the relaxed shape: 13.1 kcal/mol

32
positions, forces
C -1.352 2.720 3.124 6.6 -29.8 10.4
C -1.138 2.096 1.766 -27.0 -11.4 39.9
C -1.362 0.729 1.588 8.4 -7.9 0.8
C -1.218 0.132 0.357 -0.9 21.5 -35.0
C -0.910 0.898 -0.829 -2.7 21.0 89.0
C -0.680 0.328 -2.107 -8.6 2.8 -74.4
C -1.183 -1.050 -2.516 6.4 17.7 -31.7
C 0.288 -0.785 -2.379 2.9 -10.8 -26.4
C 1.025 -1.382 -1.261 6.3 14.2 -2.1
C 0.811 -2.669 -0.847 -5.7 -46.8 2.1
C 1.544 -3.246 0.208 -9.2 4.5 -12.0
C 2.484 -2.441 0.835 -3.5 -26.8 24.2
F 3.135 -2.965 1.926 -5.6 9.0 -19.2
C 2.719 -1.143 0.478 -46.4 -12.3 -45.8
C 1.953 -0.613 -0.600 31.1 -41.7 47.5
C -0.716 2.266 -0.593 -9.6 -8.8 7.5
C -0.880 2.857 0.685 21.2 1.8 -49.8
H -0.897 2.099 3.919 -2.2 4.9 -9.0
H -0.885 3.673 3.170 5.8 21.1 1.6
H -2.400 2.805 3.405 -2.6 2.5 -6.0
H -1.591 0.113 2.448 -1.5 -0.1 0.2
H -1.400 -0.909 0.241 -0.8 -15.9 2.7
H -0.712 1.049 -2.957 -0.4 -9.9 20.6
H -1.688 -1.611 -1.782 -7.2 -14.2 18.4
H -1.588 -1.168 -3.529 4.4 3.8 13.3
H 0.844 -0.707 -3.346 -10.6 -0.4 22.9
H 0.082 -3.284 -1.411 11.4 9.1 13.2
H 1.373 -4.279 0.516 3.0 10.1 -0.7
H 3.411 -0.597 1.007 31.8 29.8 22.2
H 2.131 0.373 -0.845 3.6 44.8 -15.9
H -0.464 2.883 -1.428 2.9 9.4 -8.5
H -0.694 3.907 0.790 -1.3 9.1 0.3